Conformers (computed, isolated molecules, atoms numbered as in the SMILES, hydrogens last, ±0.1 kcal/mol):

CO[C@@]12CCC[C@@H](O)[C@@]1(C(F)F)CCC[C@H]2N

conformer	shape	relative energy (kcal/mol)
1	C1-O2-C3-C4 44°; C6-C7-O8-H28 86°; C7-C9-C10-F11 58°; C15-C16-N17-H37 26°; O2 on C3 axial; C16 on C3 equatorial; O8 on C7 axial; C10 on C9 axial; C13 on C9 equatorial; O2 on C3 axial; C4 on C3 equatorial; C7 on C9 equatorial; C10 on C9 axial; N17 on C16 equatorial; hydrogen bond O8-H···O2 1.81 Å	0.00
2	C1-O2-C3-C4 59°; C6-C7-O8-H28 80°; C7-C9-C10-F11 -64°; C15-C16-N17-H37 28°; O2 on C3 axial; C16 on C3 equatorial; O8 on C7 axial; C10 on C9 axial; C13 on C9 equatorial; O2 on C3 axial; C4 on C3 equatorial; C7 on C9 equatorial; C10 on C9 axial; N17 on C16 equatorial; hydrogen bond O8-H···O2 1.86 Å	0.97
3	C1-O2-C3-C4 37°; C6-C7-O8-H28 59°; C7-C9-C10-F11 64°; C15-C16-N17-H37 -163°	4.08
4	C1-O2-C3-C4 63°; C6-C7-O8-H28 83°; C7-C9-C10-F11 49°; C15-C16-N17-H37 38°; hydrogen bond O8-H···O2 1.81 Å	5.11
5	C1-O2-C3-C4 35°; C6-C7-O8-H28 91°; C7-C9-C10-F11 -72°; C15-C16-N17-H37 179°; hydrogen bond O8-H···O2 1.89 Å	6.20

CO[C@@]12CCC[C@@H](O)[C@]1(C(F)F)CCC[C@@H]2N

conformer	shape	relative energy (kcal/mol)
1	C1-O2-C3-C4 44°; C6-C7-O8-H28 98°; C7-C9-C10-F11 59°; C15-C16-N17-H37 69°; O2 on C3 axial; C16 on C3 equatorial; O8 on C7 axial; C10 on C9 equatorial; C13 on C9 axial; O2 on C3 equatorial; C4 on C3 axial; C7 on C9 equatorial; C10 on C9 axial; N17 on C16 equatorial; hydrogen bond O8-H···O2 1.94 Å	0.00
2	C1-O2-C3-C4 143°; C6-C7-O8-H28 -65°; C7-C9-C10-F11 -58°; C15-C16-N17-H37 68°; O2 on C3 axial; C16 on C3 equatorial; O8 on C7 axial; C10 on C9 equatorial; C13 on C9 axial; O2 on C3 equatorial; C4 on C3 axial; C7 on C9 equatorial; C10 on C9 axial; N17 on C16 equatorial	0.34
3	C1-O2-C3-C4 176°; C6-C7-O8-H28 -54°; C7-C9-C10-F11 -180°; C15-C16-N17-H37 68°; O2 on C3 axial; C16 on C3 equatorial; O8 on C7 axial; C10 on C9 equatorial; C13 on C9 axial; O2 on C3 equatorial; C4 on C3 axial; C7 on C9 equatorial; C10 on C9 axial; N17 on C16 equatorial	0.41
4	C1-O2-C3-C4 139°; C6-C7-O8-H28 89°; C7-C9-C10-F11 67°; C15-C16-N17-H37 -45°; O2 on C3 axial; C16 on C3 equatorial; O8 on C7 axial; C10 on C9 equatorial; C13 on C9 axial; O2 on C3 equatorial; C4 on C3 axial; C7 on C9 equatorial; C10 on C9 axial; N17 on C16 equatorial; hydrogen bond O8-H···O2 1.97 Å	1.00
5	C1-O2-C3-C4 148°; C6-C7-O8-H28 87°; C7-C9-C10-F11 -174°; C15-C16-N17-H37 178°; O2 on C3 axial; C16 on C3 equatorial; O8 on C7 axial; C10 on C9 equatorial; C13 on C9 axial; O2 on C3 equatorial; C4 on C3 axial; C7 on C9 equatorial; C10 on C9 axial; N17 on C16 equatorial; hydrogen bond O8-H···O2 2.02 Å	1.77

CO[C@@]12CCC[C@@H](O)[C@]1(C(F)F)CCC[C@H]2N

conformer	shape	relative energy (kcal/mol)
1	C1-O2-C3-C4 -14°; C6-C7-O8-H28 74°; C7-C9-C10-F11 61°; C15-C16-N17-H37 -169°; O2 on C3 equatorial; C16 on C3 axial; O8 on C7 equatorial; C10 on C9 axial; C13 on C9 equatorial; O2 on C3 axial; C4 on C3 equatorial; C7 on C9 axial; C10 on C9 equatorial; N17 on C16 equatorial	0.00
2	C1-O2-C3-C4 -25°; C6-C7-O8-H28 -159°; C7-C9-C10-F11 -168°; C15-C16-N17-H37 74°; O2 on C3 equatorial; C16 on C3 axial; O8 on C7 equatorial; C10 on C9 axial; C13 on C9 equatorial; O2 on C3 axial; C4 on C3 equatorial; C7 on C9 axial; C10 on C9 equatorial; N17 on C16 equatorial	1.29
3	C1-O2-C3-C4 34°; C6-C7-O8-H28 -49°; C7-C9-C10-F11 48°; C15-C16-N17-H37 -43°; O2 on C3 equatorial; C16 on C3 axial; O8 on C7 equatorial; C10 on C9 axial; C13 on C9 equatorial; O2 on C3 axial; C4 on C3 equatorial; C7 on C9 axial; C10 on C9 equatorial; N17 on C16 equatorial	2.87
4	C1-O2-C3-C4 57°; C6-C7-O8-H28 76°; C7-C9-C10-F11 65°; C15-C16-N17-H37 -73°	5.16

C=CCC[C@@H](C#CC)CC=O

conformer	shape	relative energy (kcal/mol)
1	C1-C2-C3-C4 -115°; C2-C3-C4-C5 -177°; C3-C4-C5-C6 65°; C4-C5-C9-C10 72°; C5-C9-C10-O11 7°	0.00
2	C1-C2-C3-C4 -115°; C2-C3-C4-C5 65°; C3-C4-C5-C6 62°; C4-C5-C9-C10 -62°; C5-C9-C10-O11 128°	0.35
3	C1-C2-C3-C4 -117°; C2-C3-C4-C5 -179°; C3-C4-C5-C6 61°; C4-C5-C9-C10 177°; C5-C9-C10-O11 139°	0.75
4	C1-C2-C3-C4 119°; C2-C3-C4-C5 177°; C3-C4-C5-C6 60°; C4-C5-C9-C10 166°; C5-C9-C10-O11 -12°	0.80
5	C1-C2-C3-C4 123°; C2-C3-C4-C5 -57°; C3-C4-C5-C6 176°; C4-C5-C9-C10 -180°; C5-C9-C10-O11 139°	0.89